Exchange of bromine for chlorine with Cl by substituent, calculated (isolated molecules, 298.15 K, ±0.6 kcal/mol)

{"substituent": "methyl", "molecule": "CC(Br)CCC(=O)O", "product": "CC(Cl)CCC(=O)O + Br", "reaction_enthalpy_kcal_per_mol": 1.8}
{"substituent": "isopropyl", "molecule": "CC(C)C(Br)CCC(=O)O", "product": "CC(C)C(Cl)CCC(=O)O + Br", "reaction_enthalpy_kcal_per_mol": 1.9}
{"substituent": "methylsulfonyl", "molecule": "CS(=O)(=O)C(Br)CCC(=O)O", "product": "CS(=O)(=O)C(Cl)CCC(=O)O + Br", "reaction_enthalpy_kcal_per_mol": 2.0}
{"substituent": "4-(trifluoromethyl)phenyl", "molecule": "O=C(O)CCC(Br)c1ccc(C(F)(F)F)cc1", "product": "O=C(O)CCC(Cl)c1ccc(C(F)(F)F)cc1 + Br", "reaction_enthalpy_kcal_per_mol": 2.1}
{"substituent": "H", "molecule": "O=C(O)CCCBr", "product": "O=C(O)CCCCl + Br", "reaction_enthalpy_kcal_per_mol": 2.2}
{"substituent": "formyl", "molecule": "O=CC(Br)CCC(=O)O", "product": "O=CC(Cl)CCC(=O)O + Br", "reaction_enthalpy_kcal_per_mol": 2.5}
{"substituent": "trimethylsilyl", "molecule": "C[Si](C)(C)C(Br)CCC(=O)O", "product": "C[Si](C)(C)C(Cl)CCC(=O)O + Br", "reaction_enthalpy_kcal_per_mol": 2.9}